# Computed heats of reaction (gas phase, 298.15 K, ±0.02 eV)

{"reaction": "NCN=CCF + methane (C) = C=NCN + CCF", "heat_of_reaction_ev": 0.207, "delta_g_ev": 0.142, "log10_k": -2.4}
{"reaction": "NCN=CCF + hydrogen ([H][H]) = NCNCCF", "heat_of_reaction_ev": -1.001, "delta_g_ev": -0.607, "log10_k": 10.3}
{"reaction": "NCN=CCF + chlorine (ClCl) = NCN=CC(F)Cl + hydrogen chloride (Cl)", "heat_of_reaction_ev": -1.311, "delta_g_ev": -1.282, "log10_k": 21.7}
{"reaction": "NCN=CCF + chlorine (ClCl) = NC(Cl)N=CCF + hydrogen chloride (Cl)", "heat_of_reaction_ev": -1.447, "delta_g_ev": -1.420, "log10_k": 24.0}
{"reaction": "NCN=CCF + methane (C) = CC=NCN + fluoromethane (CF)", "heat_of_reaction_ev": 0.114, "delta_g_ev": 0.070, "log10_k": -1.2}
{"reaction": "CC(C=O)[Si](C)(C)C + methylamine (CN) = CN=CC(C)[Si](C)(C)C + water (O)", "heat_of_reaction_ev": -0.153, "delta_g_ev": -0.090, "log10_k": 1.5}
{"reaction": "CC(C=O)[Si](C)(C)C + chlorine (ClCl) = CC(Cl)(C=O)[Si](C)(C)C + hydrogen chloride (Cl)", "heat_of_reaction_ev": -1.296, "delta_g_ev": -1.260, "log10_k": 21.3}
{"reaction": "CC(C=O)[Si](C)(C)C + water (O) = CC(C(O)O)[Si](C)(C)C", "heat_of_reaction_ev": -0.179, "delta_g_ev": 0.335, "log10_k": -5.7}
{"reaction": "CC(C=O)[Si](C)(C)C + hydrogen peroxide (OO) = CC(C(=O)O)[Si](C)(C)C + water (O)", "heat_of_reaction_ev": -3.841, "delta_g_ev": -3.772, "log10_k": 63.8}
{"reaction": "CC(C=O)[Si](C)(C)C + hydrogen cyanide (C#N) = CC(C(O)C#N)[Si](C)(C)C", "heat_of_reaction_ev": -0.462, "delta_g_ev": 0.044, "log10_k": -0.7}
{"reaction": "CC(C=O)[Si](C)(C)C + methane (C) = ethane (CC) + C[Si](C)(C)CC=O", "heat_of_reaction_ev": 0.089, "delta_g_ev": 0.044, "log10_k": -0.7}
{"reaction": "CC(C=O)[Si](C)(C)C + methanol (CO) = COC(O)C(C)[Si](C)(C)C", "heat_of_reaction_ev": -0.405, "delta_g_ev": 0.170, "log10_k": -2.9}
{"reaction": "CC(C=O)[Si](C)(C)C + hydroxylamine (NO) = CC(C=NO)[Si](C)(C)C + water (O)", "heat_of_reaction_ev": -0.510, "delta_g_ev": -0.427, "log10_k": 7.2}
{"reaction": "C=CCOC=CCN + 1,3-butadiene (C=CC=C) = C=CCOC1CC=CCC1CN", "heat_of_reaction_ev": -1.664, "delta_g_ev": -1.004, "log10_k": 17.0}
{"reaction": "C=CCOC=CCN + water (O) = C=CCOC(O)CCN", "heat_of_reaction_ev": -0.823, "delta_g_ev": -0.287, "log10_k": 4.9}
{"reaction": "C=CCOC=CCN + chlorine (ClCl) = C=CC(Cl)OC=CCN + hydrogen chloride (Cl)", "heat_of_reaction_ev": -1.348, "delta_g_ev": -1.307, "log10_k": 22.1}
{"reaction": "C=CCOC=CCN + water (O) = NCC=COCCCO", "heat_of_reaction_ev": -0.406, "delta_g_ev": 0.067, "log10_k": -1.1}
{"reaction": "C=CCOC=CCN + chlorine (ClCl) = C=CCOC=CC(N)Cl + hydrogen chloride (Cl)", "heat_of_reaction_ev": -1.499, "delta_g_ev": -1.452, "log10_k": 24.5}
{"reaction": "C=CCOC=CCN + 1,3-butadiene (C=CC=C) = NCC=COCC1CC=CCC1", "heat_of_reaction_ev": -1.754, "delta_g_ev": -1.092, "log10_k": 18.5}
{"reaction": "C=CCOC=CCN + hydrogen chloride (Cl) = C=CCOC(Cl)CCN", "heat_of_reaction_ev": -0.743, "delta_g_ev": -0.283, "log10_k": 4.8}
{"reaction": "C=CCOC=CCN + hydrogen bromide (Br) = C=CCOCC(Br)CN", "heat_of_reaction_ev": -0.657, "delta_g_ev": -0.196, "log10_k": 3.3}